# Geometry, calculated (isolated molecules, Å, at the energy minimum)

45
C13H21N6O4P
N -4.230 1.323 2.075
C 2.470 -2.886 -0.187
H -0.367 -3.413 1.118
O 0.075 2.797 -2.963
O -1.246 -1.868 2.058
H -0.746 3.408 2.613
H 1.046 -1.223 -2.561
H 2.315 3.806 -1.976
H 0.249 -3.268 -1.318
C -0.881 0.665 1.032
C -1.311 2.799 3.311
N -0.803 -0.291 -2.645
O 0.172 1.065 1.494
H 3.501 -2.874 0.168
H -1.387 -2.635 -1.373
H 2.497 -3.007 -1.268
H -1.443 2.125 -2.211
H 1.313 0.815 -0.841
H -1.784 -0.508 -2.776
H 2.792 2.565 -3.128
N -3.366 0.667 1.279
C -0.706 0.552 -1.466
H -0.632 2.140 3.841
C -0.009 -1.508 -2.562
H -0.183 -2.089 -3.466
H -1.999 -0.564 -0.255
H -1.862 3.424 4.005
H 2.985 -1.265 2.324
C -0.117 -1.543 -0.033
C -0.331 -2.346 -1.328
C 0.898 2.250 -2.238
N -2.296 2.014 2.591
N -3.598 2.137 2.866
C -2.166 1.106 1.609
C -0.624 -2.338 1.134
N 0.601 1.187 -1.451
P 1.747 -1.262 0.285
C -0.956 -0.251 -0.161
H 1.965 -3.741 0.262
H 1.626 -2.386 2.494
C 1.927 -1.414 2.106
H 1.362 -0.632 2.604
H 2.898 2.230 -1.389
O -1.719 1.501 -1.512
C 2.322 2.735 -2.161

Structure: CC(=O)N[C@@]1(O)NCC[C@@](C=O)(P(C)C)[C@H]1C(=O)c1nnnn1C

45
C13H21N6O4P
H -1.591 1.601 1.911
H -2.584 2.207 -0.902
H 1.717 -1.007 3.594
C 0.947 -1.896 1.038
O -1.365 0.447 -2.163
O -0.182 -1.740 -2.940
H 0.901 2.716 1.936
C -0.153 0.119 -0.107
H -2.046 -2.156 -0.430
H -3.562 1.882 0.538
N -1.550 -1.642 -1.138
H 1.480 1.086 -2.468
C -0.117 1.598 0.333
H -1.786 -4.160 -1.435
H 2.101 3.864 0.201
N 1.343 -2.536 -0.044
C -0.026 -0.779 1.115
N 1.544 -2.446 2.107
H 0.536 -2.288 3.929
H 2.461 1.576 -1.066
H -1.462 3.140 1.047
H -3.394 -0.052 -0.769
H 2.281 2.654 -2.461
C -2.623 1.650 0.038
H 0.692 -0.113 -0.754
C -1.430 -0.204 -0.926
O -0.650 -0.622 2.144
N -2.595 0.201 -0.198
C 1.166 4.143 -0.285
N 2.189 -3.497 0.387
H 1.391 4.872 -1.064
P 0.290 2.752 -1.134
O 1.893 1.020 1.515
C 1.769 1.923 -1.836
H -1.083 -4.182 -3.070
N 2.326 -3.441 1.674
C -0.854 -2.318 -2.093
C 1.512 -2.070 3.509
H 0.512 4.633 0.436
C 0.971 1.792 1.339
H -0.804 -0.118 -2.731
H -0.025 -4.198 -1.655
H 2.285 -2.648 4.003
C -1.461 2.053 0.928
C -0.962 -3.814 -2.055

Structure: CC(=O)N[C@@]1(O)NCC[C@](C=O)(P(C)C)[C@H]1C(=O)c1nnnn1C

25
C8H10N2O3S2
H -1.241 -3.272 -1.458
C -1.341 -2.397 -4.009
H 3.344 2.874 0.525
S -0.892 -0.773 -3.387
H -0.563 -3.125 -3.791
H -0.636 -0.764 3.034
C 0.204 -0.154 2.704
N -0.421 -0.062 -0.882
N -0.100 0.413 1.401
H 0.322 0.653 3.419
C -0.098 2.829 1.923
O 2.653 0.780 1.161
H -2.291 -2.722 -3.591
C 1.938 1.716 0.948
H 1.112 -0.758 2.676
C -0.770 -1.127 -1.682
C -0.971 -2.316 -1.050
S -0.710 -2.118 0.648
H 0.063 1.929 0.031
O -0.913 2.678 2.794
H -1.442 -2.294 -5.086
C 0.417 1.697 1.042
H 0.325 3.816 1.684
C -0.370 -0.438 0.366
O 2.382 2.934 0.582

Structure: CSc1csc(N(C)[C@@H](C=O)C(=O)O)n1

16
C5H6N2O3
H -1.153 -0.602 1.970
H -0.887 1.971 -0.442
C -0.202 -0.005 -0.934
N -1.592 -0.574 -1.034
N 0.934 -0.837 2.503
C -0.262 1.492 -1.190
C 1.976 -0.731 1.756
H -0.658 1.694 -2.183
O -1.792 -1.417 -1.890
C 0.355 -0.353 0.403
H 0.746 1.896 -1.125
H 0.363 -0.519 -1.706
O -2.425 -0.139 -0.254
H 3.009 -0.846 2.029
O 1.719 -0.440 0.458
C -0.131 -0.589 1.641

Structure: C[C@@H](c1cnco1)[N+](=O)[O-]

22
C8H12N2
C 0.041 1.055 -1.537
H 1.518 -1.593 1.802
C 1.507 0.968 0.939
H 2.281 0.875 0.176
C 1.025 -1.467 0.838
N -1.972 -0.668 -2.135
C -0.626 0.102 1.871
H -2.071 0.394 -3.896
H 1.978 0.820 1.910
H 0.835 1.767 -1.354
C -0.288 0.087 -0.595
H -1.086 1.089 1.831
H 1.114 1.985 0.910
N -0.582 1.177 -2.714
H -0.139 -0.011 2.840
H 0.270 -2.246 0.742
H 1.765 -1.611 0.051
C -1.330 -0.762 -0.973
H -1.418 -0.644 1.804
C 0.403 -0.069 0.749
H -1.664 -1.553 -0.312
C -1.558 0.306 -2.948

Structure: CC(C)(C)c1cncnc1

27
C10H16S
C -2.106 -1.192 -1.308
H 1.163 1.926 -1.395
C 1.738 1.027 -1.150
C -0.726 1.761 2.509
S -0.397 0.004 2.727
C 0.638 -0.338 1.264
H -0.582 -2.329 -0.350
H 2.360 0.628 2.245
H 3.216 1.796 0.326
H 2.533 0.965 -1.895
H -1.388 1.948 1.666
H 0.928 -1.382 1.432
C 2.342 1.165 0.216
H -1.597 -2.856 -2.494
C -2.225 -1.983 -2.374
H -2.953 -1.783 -3.146
H 0.201 2.315 2.381
C -0.136 -0.245 -0.055
C -1.132 -1.397 -0.192
C 1.867 0.524 1.286
H -0.693 0.699 -0.054
H -2.754 -0.324 -1.223
H 1.463 -1.104 -1.195
H -1.678 -1.493 0.750
C 0.843 -0.202 -1.225
H -1.217 2.094 3.421
H 0.292 -0.223 -2.166

Structure: C=CC[C@@H]1CCC=C[C@H]1SC